# Dissociation curves, computed (gas phase, molecules kept rigid in the shapes that they have in contact, zero with the same shapes far apart, ±0.4 kJ/mol)

## CC(C)(C)CF and CS, C···S

{"distance_angstrom": 3.47, "energy_kj_per_mol": -5.4}
{"distance_angstrom": 3.67, "energy_kj_per_mol": -12.3}
{"distance_angstrom": 3.87, "energy_kj_per_mol": -13.8}
{"distance_angstrom": 4.07, "energy_kj_per_mol": -12.9}
{"distance_angstrom": 4.27, "energy_kj_per_mol": -11.3}
{"distance_angstrom": 4.57, "energy_kj_per_mol": -8.6}
{"distance_angstrom": 4.87, "energy_kj_per_mol": -6.4}
{"distance_angstrom": 5.37, "energy_kj_per_mol": -3.9}
{"distance_angstrom": 5.87, "energy_kj_per_mol": -2.4}
{"distance_angstrom": 6.87, "energy_kj_per_mol": -1.1}
{"distance_angstrom": 7.87, "energy_kj_per_mol": -0.5}
{"distance_angstrom": 9.87, "energy_kj_per_mol": -0.2}

## CCC(=N)CCl and FC(F)F, N···H

{"distance_angstrom": 1.91, "energy_kj_per_mol": -8.7}
{"distance_angstrom": 2.11, "energy_kj_per_mol": -18.0}
{"distance_angstrom": 2.31, "energy_kj_per_mol": -20.1}
{"distance_angstrom": 2.51, "energy_kj_per_mol": -19.0}
{"distance_angstrom": 2.71, "energy_kj_per_mol": -16.7}
{"distance_angstrom": 3.01, "energy_kj_per_mol": -12.9}
{"distance_angstrom": 3.31, "energy_kj_per_mol": -9.8}
{"distance_angstrom": 3.81, "energy_kj_per_mol": -6.2}
{"distance_angstrom": 4.31, "energy_kj_per_mol": -4.0}
{"distance_angstrom": 5.31, "energy_kj_per_mol": -1.9}
{"distance_angstrom": 6.31, "energy_kj_per_mol": -1.1}
{"distance_angstrom": 8.31, "energy_kj_per_mol": -0.4}

## C=C(C)CCC and c1ccccc1, C···C

{"distance_angstrom": 3.29, "energy_kj_per_mol": -7.1}
{"distance_angstrom": 3.49, "energy_kj_per_mol": -12.6}
{"distance_angstrom": 3.69, "energy_kj_per_mol": -13.9}
{"distance_angstrom": 3.89, "energy_kj_per_mol": -13.1}
{"distance_angstrom": 4.09, "energy_kj_per_mol": -11.6}
{"distance_angstrom": 4.39, "energy_kj_per_mol": -9.1}
{"distance_angstrom": 4.69, "energy_kj_per_mol": -6.8}
{"distance_angstrom": 5.19, "energy_kj_per_mol": -4.2}
{"distance_angstrom": 5.69, "energy_kj_per_mol": -2.5}
{"distance_angstrom": 6.69, "energy_kj_per_mol": -1.0}
{"distance_angstrom": 7.69, "energy_kj_per_mol": -0.5}
{"distance_angstrom": 9.69, "energy_kj_per_mol": -0.1}

## CN(C)C and F, N···H

{"distance_angstrom": 1.21, "energy_kj_per_mol": -11.7}
{"distance_angstrom": 1.41, "energy_kj_per_mol": -57.8}
{"distance_angstrom": 1.61, "energy_kj_per_mol": -67.2}
{"distance_angstrom": 1.81, "energy_kj_per_mol": -62.5}
{"distance_angstrom": 2.01, "energy_kj_per_mol": -53.2}
{"distance_angstrom": 2.31, "energy_kj_per_mol": -39.0}
{"distance_angstrom": 2.61, "energy_kj_per_mol": -27.6}
{"distance_angstrom": 3.11, "energy_kj_per_mol": -15.6}
{"distance_angstrom": 3.61, "energy_kj_per_mol": -9.2}
{"distance_angstrom": 4.61, "energy_kj_per_mol": -3.8}
{"distance_angstrom": 5.61, "energy_kj_per_mol": -1.8}
{"distance_angstrom": 7.61, "energy_kj_per_mol": -0.6}

## C=C(C)C and CN(C)C, C···C

{"distance_angstrom": 3.16, "energy_kj_per_mol": -6.2}
{"distance_angstrom": 3.36, "energy_kj_per_mol": -14.1}
{"distance_angstrom": 3.56, "energy_kj_per_mol": -15.8}
{"distance_angstrom": 3.76, "energy_kj_per_mol": -14.8}
{"distance_angstrom": 3.96, "energy_kj_per_mol": -12.8}
{"distance_angstrom": 4.26, "energy_kj_per_mol": -9.6}
{"distance_angstrom": 4.56, "energy_kj_per_mol": -6.9}
{"distance_angstrom": 5.06, "energy_kj_per_mol": -3.9}
{"distance_angstrom": 5.56, "energy_kj_per_mol": -2.2}
{"distance_angstrom": 6.56, "energy_kj_per_mol": -0.7}
{"distance_angstrom": 7.56, "energy_kj_per_mol": -0.3}
{"distance_angstrom": 9.56, "energy_kj_per_mol": -0.1}

## CS/C=C/N and FC(F)F, N···C

{"distance_angstrom": 2.89, "energy_kj_per_mol": -9.5}
{"distance_angstrom": 3.09, "energy_kj_per_mol": -17.6}
{"distance_angstrom": 3.29, "energy_kj_per_mol": -19.4}
{"distance_angstrom": 3.49, "energy_kj_per_mol": -18.4}
{"distance_angstrom": 3.69, "energy_kj_per_mol": -16.3}
{"distance_angstrom": 3.99, "energy_kj_per_mol": -12.9}
{"distance_angstrom": 4.29, "energy_kj_per_mol": -9.9}
{"distance_angstrom": 4.79, "energy_kj_per_mol": -6.2}
{"distance_angstrom": 5.29, "energy_kj_per_mol": -3.9}
{"distance_angstrom": 6.29, "energy_kj_per_mol": -1.7}
{"distance_angstrom": 7.29, "energy_kj_per_mol": -0.8}
{"distance_angstrom": 9.29, "energy_kj_per_mol": -0.2}